Computed geometry (isolated molecules, Å, at the energy minimum)

25
C8H14O2S
O -3.022 0.097 -0.195
H 2.388 0.042 0.973
H -2.010 0.105 -2.845
C -1.137 -1.621 0.309
C -0.235 0.754 0.974
H -1.210 1.223 0.999
H -0.740 -2.569 -0.026
C 2.815 1.313 -0.712
H 2.267 0.707 -1.434
H 0.746 -1.164 1.291
C 0.845 1.526 0.813
C -0.223 -0.716 1.125
H 0.678 2.595 0.723
H -1.191 -2.252 2.427
O -3.039 -2.093 -1.366
H 2.875 1.664 1.407
C 2.273 1.090 0.700
H -2.231 -0.797 2.025
H -0.693 0.485 -1.693
C -1.382 -1.415 1.775
H -0.721 -1.095 -2.552
C -1.317 -0.300 -2.111
S -2.314 -0.982 -0.825
H 3.869 1.049 -0.776
H 2.709 2.357 -1.007
SMILES: CC/C=C\[C@H]1C[C@H]1S(C)(=O)=O

25
C8H14O3
H 0.138 3.786 0.253
H -3.780 -1.493 -1.995
H 0.496 0.535 -1.551
H 1.974 -0.961 -0.328
C 0.266 0.342 -0.502
H -1.118 -0.913 0.598
C 1.559 -0.077 0.174
H 2.919 -1.636 1.776
O 1.287 -0.384 1.529
H -1.301 1.815 -0.246
H -2.521 -2.670 -1.545
H -3.381 -1.802 -0.286
H 2.177 -0.968 3.247
H 3.190 0.065 2.212
H -0.283 -1.742 -0.680
C 2.458 -0.748 2.221
O -2.061 0.336 -2.082
C -2.979 -1.713 -1.296
C -0.285 1.624 0.108
H -0.345 1.541 1.197
C 0.509 2.856 -0.215
C -1.944 -0.618 -1.343
H 2.300 0.725 0.111
O 1.479 2.886 -0.934
C -0.754 -0.787 -0.425
SMILES: COC[C@H](CC=O)CC(C)=O

20
C9H8O3
O 1.034 2.225 -1.424
H -1.469 1.018 3.321
H 0.762 -0.353 -2.586
C -0.734 -1.696 -1.823
C -0.720 0.795 1.635
H 2.732 2.209 0.512
H -2.236 -2.847 -0.806
H 2.133 0.677 1.201
H -0.749 -2.307 -2.713
O -0.110 1.832 1.715
C -0.693 -0.105 0.458
O -1.511 0.347 2.629
C 1.149 1.334 -0.612
C -1.555 -1.199 0.380
C 0.161 0.195 -0.611
H -2.217 -1.408 1.207
C 0.120 -0.601 -1.752
C 2.353 1.217 0.285
H 3.117 0.665 -0.265
C -1.569 -1.999 -0.753
SMILES: CC(=O)c1ccccc1C(=O)O

15
C4H4N4O2S
H -2.432 0.246 -0.850
S -0.721 -0.958 1.208
C -0.481 0.215 -0.080
N 2.987 0.649 0.513
O -0.523 -0.280 2.437
C 0.629 0.941 -0.480
N 0.470 -2.036 1.072
O -1.942 -1.605 0.865
C 1.934 0.816 0.059
N -1.129 1.529 -1.774
H 0.443 -2.613 0.246
H 1.384 -1.699 1.343
N -1.489 0.600 -0.878
C 0.160 1.743 -1.543
H 0.711 2.451 -2.136
SMILES: N#Cc1cn[nH]c1S(N)(=O)=O

21
C7H11ClO2
H 2.341 -2.643 -1.308
C 0.063 -1.327 -1.597
Cl -2.565 1.527 -0.431
H 2.668 -0.895 -1.385
C -0.973 1.310 0.471
C -0.734 2.547 1.266
O -1.009 0.204 1.274
C -1.052 -1.048 0.570
C 2.335 -1.764 -1.954
C 0.159 -1.294 -0.263
H -0.258 1.203 -0.344
O 1.043 -1.547 -2.493
H -1.145 -1.784 1.364
H -0.528 1.630 3.145
H -0.736 3.464 0.693
H 1.102 -1.432 0.247
H -0.886 -1.174 -2.095
H -1.955 -1.078 -0.042
H 2.994 -1.923 -2.801
C -0.522 2.549 2.579
H -0.344 3.475 3.104
SMILES: C=C[C@H](Cl)OC/C=C/OC